Conformers, calculated (gas phase, atoms numbered as in the SMILES, hydrogens last, machine-learned potential, ±0.004 eV):

C(#CN1CC[C@@H]2CC[C@@H]21)O/N=C\C1CCCCC1

| conformer | shape | relative energy (eV) |
| --- | --- | --- |
| 1 | C1-O10-N11-C12 179°; N11-C12-C13-C14 156°; C12 on C13 equatorial | 0.000 |
| 2 | C1-O10-N11-C12 -177°; N11-C12-C13-C14 -83°; C12 on C13 equatorial | 0.000 |
| 3 | C1-O10-N11-C12 174°; N11-C12-C13-C14 -152°; C12 on C13 equatorial | 0.001 |
| 4 | C1-O10-N11-C12 -176°; N11-C12-C13-C14 153°; C12 on C13 equatorial | 0.006 |
| 5 | C1-O10-N11-C12 -177°; N11-C12-C13-C14 148°; C12 on C13 equatorial | 0.008 |

C(#CN1CC[C@@H]2CC[C@H]21)O/N=C\C1CCCCC1

| conformer | shape | relative energy (eV) |
| --- | --- | --- |
| 1 | C1-O10-N11-C12 -180°; N11-C12-C13-C14 156°; C12 on C13 equatorial | 0.000 |
| 2 | C1-O10-N11-C12 176°; N11-C12-C13-C14 83°; C12 on C13 equatorial | 0.001 |
| 3 | C1-O10-N11-C12 178°; N11-C12-C13-C14 85°; C12 on C13 equatorial | 0.067 |
| 4 | C1-O10-N11-C12 178°; N11-C12-C13-C14 -63°; C12 on C13 equatorial | 0.084 |